**Calculated geometry of CC(=O)[C@H]1CCC[C@H](N)N1, C7H14N2O (isolated molecules, Å, at the energy minimum)**

24
CC(=O)[C@H]1CCC[C@H](N)N1
C 1.49 0.78 0.96
N -0.91 0.95 0.61
H -1.63 1.49 0.14
H -1.99 -0.82 0.53
N 0.42 2.95 0.74
C -1.10 -0.59 -1.35
H -1.38 -1.97 -2.95
H -0.20 3.52 0.18
H -0.09 -1.27 1.90
H 1.66 -0.74 -0.54
H 2.45 1.24 0.72
O -1.25 0.38 -2.06
C 0.08 -1.27 0.82
C -1.02 -0.43 0.18
H 1.35 0.85 2.05
C -1.02 -1.98 -1.92
C 0.38 1.57 0.29
H -1.61 -2.68 -1.33
H 0.01 -2.32 -1.91
H 0.09 3.00 1.69
H 2.23 -1.25 1.04
H 0.56 1.58 -0.79
C 1.45 -0.68 0.53
H 0.02 -2.31 0.48

Rotational constants (GHz): 2.046, 1.083, 0.849